Geometry and vibrations of CN(C1CCSCC1)[C@@H]1CCC[C@@]23COCC[C@H]2C[C@H]13, C17H29NOS, calculated (gas phase, Å, at the energy minimum)

49
CN(C1CCSCC1)[C@@H]1CCC[C@@]23COCC[C@H]2C[C@H]13
C 1.68 1.40 0.07
N 1.12 0.07 0.28
C 2.09 -0.88 0.85
C 2.84 -0.36 2.08
C 3.69 -1.44 2.73
S 5.00 -2.03 1.63
C 3.93 -2.51 0.25
C 3.06 -1.36 -0.23
C -0.12 0.11 1.04
C -0.86 -1.27 0.92
C -2.41 -1.23 0.87
C -3.04 -0.29 -0.22
C -1.88 0.54 -0.77
C -1.28 -0.20 -1.97
O -1.84 0.37 -3.18
C -3.11 1.02 -3.06
C -3.08 2.29 -2.15
C -1.90 2.01 -1.26
C -1.36 2.55 0.08
C -1.19 1.05 0.52
H 1.10 1.93 -0.67
H 1.70 2.01 0.99
H 2.70 1.31 -0.30
H 1.52 -1.75 1.16
H 3.48 0.48 1.81
H 2.11 0.01 2.82
H 3.07 -2.29 3.04
H 4.20 -1.06 3.62
H 3.32 -3.36 0.55
H 4.60 -2.85 -0.54
H 3.70 -0.54 -0.57
H 2.47 -1.69 -1.09
H 0.07 0.33 2.10
H -0.58 -1.93 1.75
H -0.48 -1.74 0.01
H -2.75 -2.25 0.71
H -2.78 -0.95 1.86
H -3.80 0.34 0.25
H -3.54 -0.89 -0.98
H -0.20 -0.06 -2.04
H -1.49 -1.27 -1.96
H -3.38 1.27 -4.08
H -3.86 0.32 -2.68
H -4.02 2.37 -1.61
H -2.95 3.19 -2.75
H -1.03 2.06 -1.92
H -0.49 3.19 -0.02
H -2.08 3.04 0.73
H -1.95 0.95 1.30

Harmonic vibrations (cm^-1): 28, 41, 60, 84, 103, 132, 159, 177, 189, 199, 231, 246, 261, 266, 280, 303, 328, 333, 379, 395, 398, 432, 433, 479, 496, 506, 514, 529, 568, 598, 654, 679, 702, 716, 754, 781, 800, 814, 826, 834, 857, 867, 904, 918, 924, 933, 946, 971, 990, 1000, 1010, 1027, 1031, 1037, 1044, 1056, 1059, 1070, 1075, 1097, 1107, 1130, 1138, 1146, 1152, 1159, 1174, 1190, 1198, 1212, 1222, 1226, 1243, 1249, 1253, 1262, 1268, 1282, 1293, 1302, 1303, 1317, 1322, 1329, 1332, 1338, 1342, 1349, 1362, 1365, 1367, 1386, 1390, 1394, 1406, 1422, 1427, 1433, 1464, 1469, 1476, 1479, 1490, 1496, 1496, 1499, 1500, 1509, 1513, 1517, 1528, 1532, 2918, 2963, 3014, 3026, 3029, 3030, 3031, 3034, 3035, 3036, 3037, 3042, 3044, 3046, 3050, 3072, 3074, 3082, 3086, 3088, 3090, 3094, 3097, 3102, 3102, 3108, 3117, 3128, 3135
Zero-point energy: 278.7 kcal/mol
Entropy at 298.15 K (vibrations below 60 cm^-1 counted as 60): 573.7 J/(mol K)
Rotational constants (GHz): 0.734, 0.153, 0.151